Distorted molecules: calculated positions (Å) and forces (meV/Å, ±9); atoms in the order of the SMILES, hydrogens last

O=C(Cc1ccc([N+](=O)[O-])cc1)[C@H](O)CO

Energy above the relaxed shape: 1962 meV

27
positions, forces
O 0.742 -0.217 -3.205 1050 -682 -1376
C 0.704 0.244 -2.104 -3022 745 1350
C 1.407 -0.260 -0.887 4245 -1743 -3139
C 0.680 -0.705 0.240 -4261 -3546 2459
C -0.360 -1.796 0.047 2846 2979 -790
C -1.100 -2.193 1.093 -1322 -1081 608
C -0.880 -1.611 2.352 -2197 -2286 -56
N -1.750 -2.131 3.467 3240 5058 2737
O -1.609 -1.533 4.628 -490 -1999 -3212
O -2.514 -2.960 3.185 -2501 -2713 -87
C 0.029 -0.670 2.567 642 1262 3816
C 0.833 -0.251 1.568 755 431 -3854
C -0.356 1.300 -1.842 1130 2778 1736
O -0.917 1.855 -3.013 1323 -1842 -664
C 0.393 2.550 -1.047 -3662 78 -4410
O 1.468 3.033 -1.792 1561 -925 3104
H 2.069 -1.144 -1.372 -1295 1658 1309
H 2.134 0.466 -0.571 432 598 -66
H -0.524 -2.195 -0.950 86 26 123
H -1.879 -2.957 0.916 573 575 511
H 0.134 -0.272 3.614 -109 -441 -1301
H 1.550 0.520 1.666 654 676 641
H -1.165 0.961 -1.181 343 -325 5
H -0.563 1.190 -3.670 -736 1071 215
H 0.635 2.274 -0.106 1081 -643 2897
H -0.440 3.301 -1.080 712 -433 601
H 1.125 3.189 -2.617 -1079 725 -3158

CC(=O)Cc1ccc(NC(C)=O)cc1

Energy above the relaxed shape: 2451 meV

27
positions, forces
C -2.454 0.549 -3.286 1069 -2836 5843
C -0.982 0.116 -3.512 -3657 3677 -3886
O -0.456 0.762 -4.404 1277 -232 320
C -0.429 -1.028 -2.919 -618 -3682 1699
C -0.075 -0.709 -1.508 3015 1209 166
C 1.071 0.161 -1.326 -2980 -2880 -1677
C 1.389 0.480 -0.047 5805 3851 -4460
C 0.813 0.091 1.005 -5905 -4660 5421
N 1.238 0.491 2.269 71 -127 2587
C 0.780 0.159 3.576 -2702 -671 863
C 1.558 0.824 4.780 -424 -945 -2644
O -0.238 -0.544 3.875 3115 1850 -1702
C -0.319 -0.860 0.851 1644 2192 2477
C -0.726 -1.219 -0.374 1251 1373 -1542
H -3.175 -0.185 -3.609 -25 -332 -355
H -2.573 0.501 -2.023 -8 325 -3212
H -2.699 1.501 -3.591 -90 1926 -844
H 0.312 -1.476 -3.562 836 308 145
H -1.189 -1.839 -2.846 3 578 -218
H 1.668 0.357 -2.215 -90 495 440
H 2.293 1.097 0.061 -288 -22 65
H 2.082 1.049 2.302 -264 -98 -216
H 2.274 0.058 5.007 509 -269 592
H 2.117 1.681 4.378 -429 120 809
H 0.841 0.933 5.596 389 444 -315
H -0.866 -1.136 1.743 206 -176 -49
H -1.571 -1.795 -0.476 -1708 -1417 -307

C=CO[C@H](/C=C/CF)c1ccc(C)cc1

Energy above the relaxed shape: 1942 meV

30
positions, forces
C 0.497 -3.060 1.572 -5852 -2538 1450
C 1.674 -2.636 1.383 2513 3560 -3829
O 1.965 -1.707 0.327 -156 -812 1595
C 0.869 -1.283 -0.522 3627 2502 808
C 1.669 -0.681 -1.657 -2926 2698 -1208
C 1.309 0.485 -2.292 1687 -1326 1612
C 2.050 1.131 -3.389 325 -783 -1286
F 2.984 0.235 -3.956 -584 552 118
C -0.070 -0.330 0.109 -546 -65 1152
C 0.329 0.541 1.163 -2411 690 -1686
C -0.624 1.442 1.631 289 1 1185
C -2.011 1.407 1.266 3793 2154 2480
C -2.874 2.384 1.921 -5265 359 -2590
C -2.348 0.537 0.347 -1304 -3302 -3495
C -1.404 -0.365 -0.258 44 2148 1949
H 0.411 -3.819 2.383 -248 671 -712
H -0.515 -2.782 1.031 2611 -458 1135
H 2.581 -2.884 1.864 537 -317 564
H 0.409 -2.108 -0.869 -1869 -2888 -1129
H 2.302 -1.311 -2.183 1513 -1134 -479
H 0.617 1.167 -1.873 -951 314 606
H 2.624 2.013 -3.104 -156 -50 284
H 1.320 1.433 -4.164 510 -155 65
H 1.331 0.647 1.427 1461 -138 553
H -0.329 2.161 2.432 -212 -598 -793
H -3.977 1.870 1.859 2185 1480 117
H -2.790 2.593 2.938 921 115 1638
H -3.002 3.397 1.366 437 -1717 772
H -3.383 0.442 -0.025 481 167 404
H -1.765 -1.058 -0.940 -453 -1126 -1281

C#Cc1cc(C(F)(F)F)n[nH]1

Energy above the relaxed shape: 246 meV

14
positions, forces
C 3.590 -0.265 -0.738 432 -163 20
C 2.418 -0.149 -0.541 -2009 469 138
C 0.999 0.061 -0.367 1702 -1449 1050
C 0.134 -0.468 0.578 -76 801 -526
C -1.103 0.110 0.203 -176 -1528 1617
C -2.429 -0.147 0.896 1955 1751 989
F -2.272 -0.950 1.979 -131 564 -667
F -2.933 1.041 1.308 17 -539 309
F -3.281 -0.665 0.101 -1693 -1242 -1208
N -1.035 0.864 -0.864 807 301 -573
N 0.284 0.805 -1.186 -2006 381 172
H 4.613 -0.434 -0.862 725 -54 -132
H 0.403 -1.095 1.402 -149 -140 135
H 0.592 1.319 -1.951 603 848 -1321

CC#Cc1ccc(C(F)F)[nH]1

Energy above the relaxed shape: 1020 meV

18
positions, forces
C 2.524 1.926 2.714 -1718 1112 -257
C 1.479 1.357 1.814 762 390 -44
C 0.652 0.946 1.022 3579 2008 3541
C -0.215 0.386 0.199 -3676 -2421 -3272
C -1.539 0.727 -0.087 -621 642 84
C -2.068 -0.182 -1.060 381 698 292
C -1.071 -1.041 -1.373 2657 -631 1459
C -1.024 -2.227 -2.275 -2835 3394 -422
F -0.059 -2.065 -3.151 1645 -34 -1606
F -0.842 -3.315 -1.644 1310 -3836 2400
N 0.107 -0.739 -0.560 -6528 2725 -1751
H 3.433 1.386 2.737 850 -589 -373
H 2.132 1.906 3.716 -165 -121 536
H 2.714 3.009 2.533 -61 -849 -300
H -2.117 1.582 0.323 843 -794 -238
H -3.043 -0.153 -1.532 215 -7 212
H -1.983 -2.361 -2.769 -143 521 -543
H 0.870 -1.271 -0.502 3507 -2209 279

SC(c1ccccc1)c1ccccc1

Energy above the relaxed shape: 1925 meV

26
positions, forces
S -0.895 -2.157 1.610 -187 -176 471
C -0.665 -1.132 0.144 -5209 -1112 -1392
C 0.661 -1.090 -0.363 4998 1109 312
C 1.869 -1.164 0.468 -4160 -1229 -326
C 3.113 -1.124 -0.077 -478 281 2995
C 3.297 -0.846 -1.351 2420 1331 -5432
C 2.207 -0.696 -2.222 -785 395 -1430
C 0.906 -0.792 -1.698 -222 -627 -832
C -1.396 0.227 0.431 5700 -1569 1567
C -2.538 0.541 -0.134 -1463 4949 1281
C -3.051 1.888 0.134 3056 -3545 1111
C -2.423 2.702 1.017 1482 640 -217
C -1.142 2.383 1.511 911 -449 1081
C -0.604 1.117 1.247 -3421 1649 -1192
H -0.435 -3.299 1.084 54 2 -10
H -1.355 -1.632 -0.723 1516 1020 1885
H 1.666 -1.484 1.491 481 420 -92
H 3.883 -1.123 0.634 1356 -350 509
H 4.357 -0.675 -1.788 -1900 -492 872
H 2.263 -0.476 -3.364 381 -438 2344
H 0.038 -0.774 -2.371 452 261 163
H -3.111 -0.123 -0.631 -1577 -1997 -1829
H -3.971 2.103 -0.161 -3773 1068 -1597
H -2.800 3.679 1.203 -444 509 258
H -0.578 3.089 2.194 -833 -842 -1015
H 0.333 0.889 1.619 1645 -805 517